Computed conformers (gas phase, atoms numbered as in the SMILES, hydrogens last, ±0.4 kJ/mol):

O=C(N[C@@]12OCCC[C@H]1CSCS2)c1cnccc1/C=N\O

{"conformer": "1", "shape": "O1-C2-N3-C4 -11°; C2-N3-C4-O5 -106°; O1-C2-C14-C15 130°; C18-C19-C20-N21 42°; C20-N21-O22-H39 177°; N3 on C4 axial; S13 on C4 equatorial; C10 on C9 equatorial; N3 on C4 axial; O5 on C4 equatorial; C8 on C9 equatorial", "energy_above_the_lowest_kj_per_mol": 0.00}
{"conformer": "2", "shape": "O1-C2-N3-C4 159°; C2-N3-C4-O5 74°; O1-C2-C14-C15 113°; C18-C19-C20-N21 38°; C20-N21-O22-H39 178°; N3 on C4 axial; S13 on C4 equatorial; C10 on C9 equatorial; N3 on C4 axial; O5 on C4 equatorial; C8 on C9 equatorial", "energy_above_the_lowest_kj_per_mol": 0.37}
{"conformer": "3", "shape": "O1-C2-N3-C4 4°; C2-N3-C4-O5 50°; O1-C2-C14-C15 -37°; C18-C19-C20-N21 -94°; C20-N21-O22-H39 175°; N3 on C4 axial; S13 on C4 equatorial; C10 on C9 equatorial; N3 on C4 axial; O5 on C4 equatorial; C8 on C9 equatorial; hydrogen bond N3-H···O22 2.13 Å", "energy_above_the_lowest_kj_per_mol": 2.07}
{"conformer": "4", "shape": "O1-C2-N3-C4 -5°; C2-N3-C4-O5 53°; O1-C2-C14-C15 -136°; C18-C19-C20-N21 26°; C20-N21-O22-H39 175°; N3 on C4 axial; S13 on C4 equatorial; C10 on C9 equatorial; N3 on C4 axial; O5 on C4 equatorial; C8 on C9 equatorial", "energy_above_the_lowest_kj_per_mol": 5.91}

O=C(N[C@@]12SCC[C@@H]1CO[C@@H]2C(=O)O)c1cnc2nnoc2c1

{"conformer": "1", "shape": "O1-C2-N3-C4 4°; C2-N3-C4-S5 -175°; O10-C11-C12-O13 -178°; C11-C12-O14-H33 -3°; O1-C2-C15-C16 155°; hydrogen bond O14-H···O10 1.96 Å", "energy_above_the_lowest_kj_per_mol": 0.00}
{"conformer": "2", "shape": "O1-C2-N3-C4 14°; C2-N3-C4-S5 178°; O10-C11-C12-O13 -177°; C11-C12-O14-H33 -4°; O1-C2-C15-C16 39°; hydrogen bond O14-H···O10 1.98 Å", "energy_above_the_lowest_kj_per_mol": 1.13}
{"conformer": "3", "shape": "O1-C2-N3-C4 5°; C2-N3-C4-S5 -179°; O10-C11-C12-O13 -170°; C11-C12-O14-H33 180°; O1-C2-C15-C16 155°", "energy_above_the_lowest_kj_per_mol": 7.94}
{"conformer": "4", "shape": "O1-C2-N3-C4 8°; C2-N3-C4-S5 -175°; O10-C11-C12-O13 -174°; C11-C12-O14-H33 180°; O1-C2-C15-C16 31°", "energy_above_the_lowest_kj_per_mol": 8.61}
{"conformer": "5", "shape": "O1-C2-N3-C4 3°; C2-N3-C4-S5 -178°; O10-C11-C12-O13 9°; C11-C12-O14-H33 -180°; O1-C2-C15-C16 154°", "energy_above_the_lowest_kj_per_mol": 10.64}